Computed bonds broken and formed (isolated molecules, 298.15 K, bond dissociation enthalpies in kcal/mol, ±0.5 kcal/mol):

COCC(=O)CC(O)Br + N -> NO + COCC(=O)CCBr; broken O-C in COCC(=O)CC(O)Br 98.5, N-H in N 107.2; formed O-N in NO 63.6, C-H in COCC(=O)CCBr 98.7; ΔH 205.7 - 162.3 = 43.4 kcal/mol

COCC(=O)CC(O)C#N + C -> COCC(=O)CC(C)(O)C#N + [H][H]; broken C-H in COCC(=O)CC(O)C#N 86.1, C-H in C 104.7; formed C-C in COCC(=O)CC(C)(O)C#N 79.1, H-H in [H][H] 104.1; ΔH 190.8 - 183.2 = 7.6 kcal/mol

COCC(=O)CC(O)C1CO1 + O -> O=C(O)CC(O)C1CO1 + COC; broken C-C in COCC(=O)CC(O)C1CO1 79.8, O-H in O 118.6; formed C-O in O=C(O)CC(O)C1CO1 110.3, C-H in COC 96.1; ΔH 198.4 - 206.4 = -8.0 kcal/mol

COc1ccc(C(O)CC(=O)CCCO)cc1 + S -> OCCCS + COc1ccc(C(O)CC=O)cc1; broken C-C in COc1ccc(C(O)CC(=O)CCCO)cc1 85.7, S-H in S 90.9; formed C-S in OCCCS 75.0, C-H in COc1ccc(C(O)CC=O)cc1 89.8; ΔH 176.6 - 164.8 = 11.8 kcal/mol

COc1ccc(CC(=O)CC(O)NC(C)=O)cc1 + N -> COc1ccc(CC(=O)CN)cc1 + CC(=O)NCO; broken C-C in COc1ccc(CC(=O)CC(O)NC(C)=O)cc1 82.5, N-H in N 107.2; formed C-N in COc1ccc(CC(=O)CN)cc1 80.8, C-H in CC(=O)NCO 93.1; ΔH 189.7 - 173.9 = 15.8 kcal/mol